## Bonds broken and formed (computed, isolated molecules, 298.15 K, bond dissociation enthalpies in kJ/mol, machine-learned potential, ±2 kJ/mol)

CC(C)C=CCC1CC1 + hydrogen sulfide, S → SCC1CC1 + C=CC(C)C: ΔH 23.4 kJ/mol
  broken: C-C in CC(C)C=CCC1CC1 409.8, S-H in hydrogen sulfide, S 380.5
  formed: C-S in SCC1CC1 302.6, C-H in C=CC(C)C 464.3